# Vibrations (calculated, gas phase, harmonic)

## NCC(=O)O/N=C/Br, C3H5BrN2O2

Vibrational wavenumbers, cm⁻¹: 74, 92, 92, 112, 225, 262, 282, 285, 349, 540, 564, 621, 800, 863, 903, 919, 929, 986, 1152, 1177, 1193, 1284, 1388, 1396, 1457, 1627, 1682, 1842, 3081, 3123, 3182, 3514, 3590
Zero-point energy: 236.8 kJ/mol
Entropy at 298.15 K (vibrations below 60 cm^-1 counted as 60): 404.8 J/(mol K)
Rotational constants (GHz): 4.385, 0.446, 0.407

## NCC(=O)O/N=C\Br, C3H5BrN2O2

Vibrational wavenumbers, cm⁻¹: 24, 59, 86, 116, 191, 223, 298, 417, 479, 534, 564, 692, 760, 844, 907, 918, 939, 978, 1131, 1167, 1193, 1282, 1389, 1396, 1470, 1639, 1682, 1859, 3065, 3109, 3236, 3517, 3595
Zero-point energy: 237.8 kJ/mol
Entropy at 298.15 K (vibrations below 60 cm^-1 counted as 60): 406.9 J/(mol K)
Rotational constants (GHz): 3.871, 0.533, 0.471

## CN(C)c1coc([N+](=O)[O-])n1, C5H7N3O3

Vibrational wavenumbers, cm⁻¹: 46, 71, 130, 146, 192, 224, 240, 277, 334, 386, 438, 493, 585, 625, 645, 666, 723, 766, 840, 939, 992, 1031, 1086, 1125, 1131, 1179, 1207, 1246, 1293, 1345, 1383, 1414, 1449, 1472, 1498, 1506, 1509, 1522, 1597, 1616, 1652, 2979, 2994, 3086, 3108, 3139, 3169, 3317
Zero-point energy: 351.7 kJ/mol
Entropy at 298.15 K (vibrations below 60 cm^-1 counted as 60): 417.6 J/(mol K)
Rotational constants (GHz): 2.947, 0.656, 0.544